**Calculated binding of pairs of molecules (isolated molecules, best geometry found, against the relaxed molecules far apart, ±0.4 kJ/mol)**

pair                                                   binding energy (kJ/mol)  closest contact
ethane (CC) with methylphosphine (CP)                  7                        H···H 2.54 Å
OC(O)CCCl with ethylene (C=C)                          14                       H···C 2.47 Å
Brc1cnco1 with chloromethane (CCl)                     16                       N···H 2.45 Å
C#CCP(C)C with hydrogen bromide (Br)                   22                       P···H 2.35 Å
C#CC[C@@H](F)Cl with dimethyl ether (COC)              22                       H···O 2.44 Å
C1=CCNC=C1 with toluene (Cc1ccccc1)                    23                       H···C 2.57 Å
glycine (NCC(=O)O) with thiophene (c1ccsc1)            25                       H···C 2.66 Å
F/C=C/CBr with aniline (Nc1ccccc1)                     30                       H···N 2.47 Å
CO[SiH2]CO with formamide (NC=O)                       47                       H···O 1.87 Å
hydrosulfide ([SH-]) with dimethyl disulfide (CSSC)    55                       S···H 2.63 Å
pyridinium (c1cc[nH+]cc1) with hydrogen peroxide (OO)  67                       H···O 1.80 Å
ammonium ([NH4+]) with acetonitrile (CC#N)             115                      H···N 1.69 Å